# Reaction energies (calculated, gas phase, 298.15 K, machine-learned potential, ±2 kJ/mol)

reaction: ΔH (kJ/mol) | Gibbs energy of reaction (kJ/mol)
- CN(C)N1CCC(Cl)C1 = CN(C)N1C=CCC1 + hydrogen chloride, Cl: 44.4 | 0.3
- CN(C)N1C=CC(Cl)C1 + hydrogen chloride, Cl = CN(C)N1C=CCC1 + chlorine, ClCl: 132.8 | 131.3
- CN(C)N1C=CCC1Cl + hydrogen chloride, Cl = CN(C)N1C=CCC1 + chlorine, ClCl: 131.0 | 130.6
- CN(C)N1CCC(O)C1 = CN(C)N1C=CCC1 + water, O: 30.1 | -18.0
- CN(C)N1CCC(Br)C1Br = CN(C)N1C=CCC1 + bromine, BrBr: 128.7 | 84.4
- CN(C)N1CCCC1 = CN(C)N1C=CCC1 + hydrogen, [H][H]: 100.6 | 64.8
- CN(C)N1CCCC1Cl = CN(C)N1C=CCC1 + hydrogen chloride, Cl: 68.6 | 25.6
- CN(C)N1CCCC1Br = CN(C)N1C=CCC1 + hydrogen bromide, Br: 75.6 | 32.8
- C#CC(Cl)C=NCCC + hydrogen chloride, Cl = C#CCC=NCCC + chlorine, ClCl: 108.2 | 105.2
- C#CCCNCCC = C#CCC=NCCC + hydrogen, [H][H]: 89.0 | 51.5
- C#CCC=NC + propane, CCC = C#CCC=NCCC + methane, C: -18.2 | -11.5
- C#CCC=NCC(C)Cl + hydrogen chloride, Cl = C#CCC=NCCC + chlorine, ClCl: 133.7 | 129.8
- C=CCC=NCCC = C#CCC=NCCC + hydrogen, [H][H]: 171.7 | 134.1
- N#CCN1CC1Cl + hydrogen chloride, Cl = N#CCN1CC1 + chlorine, ClCl: 119.2 | 117.9
- NC(=O)CN1CC1 = N#CCN1CC1 + water, O: 86.5 | 40.4
- N#CC(Cl)N1CC1 + hydrogen chloride, Cl = N#CCN1CC1 + chlorine, ClCl: 110.8 | 108.5
- acetonitrile, CC#N + CN1CC1 = N#CCN1CC1 + methane, C: -4.5 | 0.3
- hydrogen cyanide, C#N + CCN1CC1 = N#CCN1CC1 + methane, C: -29.0 | -27.6
- OC1COOC(Cl)C1 = ClC1C=CCOO1 + water, O: 49.4 | -0.1
- ClC1CCOOC1Cl = ClC1C=CCOO1 + hydrogen chloride, Cl: 62.0 | 15.3
- ClC1OOCCC1Br = ClC1C=CCOO1 + hydrogen bromide, Br: 57.9 | 10.8
- ClC1(Cl)C=CCOO1 + hydrogen chloride, Cl = ClC1C=CCOO1 + chlorine, ClCl: 107.7 | 104.7
- OC1CCOOC1Cl = ClC1C=CCOO1 + water, O: 49.8 | 0.5
- ClC1CCCOO1 = ClC1C=CCOO1 + hydrogen, [H][H]: 125.6 | 87.6
- ClC1OOCC(Br)C1Br = ClC1C=CCOO1 + bromine, BrBr: 107.8 | 58.5
- ClC1COOC(Cl)C1 = ClC1C=CCOO1 + hydrogen chloride, Cl: 65.7 | 19.7
- ClC1CCCC2COSC12 + hydrogen chloride, Cl = C1CCC2SOCC2C1 + chlorine, ClCl: 130.5 | 127.7
- ClC12CCCCC1SOC2 + hydrogen chloride, Cl = C1CCC2SOCC2C1 + chlorine, ClCl: 134.6 | 131.3
- C[Si](C)(CCl)CN=C=N + hydrogen chloride, Cl = C[Si](C)(C)CN=C=N + chlorine, ClCl: 105.1 | 102.9
- C[Si](C)(C)C(Cl)N=C=N + hydrogen chloride, Cl = C[Si](C)(C)CN=C=N + chlorine, ClCl: 128.7 | 125.4